Relaxed molecules, computed positions (Å). Atoms in the order of the SMILES, hydrogens last

32
C14H14F3N
F -4.672 0.887 4.130
C -4.180 1.895 3.396
F -3.466 2.671 4.215
F -5.232 2.616 2.984
C -3.372 1.389 2.240
C -3.984 0.541 1.319
C -3.262 0.068 0.238
C -1.916 0.415 0.064
C -1.191 -0.115 -1.097
C 0.102 -0.484 -1.148
C 1.006 -0.553 0.004
N 2.280 -0.661 -0.025
C 2.949 -0.655 -1.307
C 3.085 -2.008 -2.048
C 4.515 -1.584 -2.449
C 4.486 -0.577 -1.277
C -1.326 1.285 0.984
C -2.048 1.768 2.069
H -5.020 0.259 1.451
H -3.738 -0.586 -0.481
H -1.782 -0.226 -1.999
H 0.490 -0.827 -2.099
H 0.542 -0.558 0.987
H 2.543 0.108 -1.977
H 2.366 -2.237 -2.832
H 3.104 -2.821 -1.322
H 4.525 -1.079 -3.413
H 5.286 -2.349 -2.440
H 4.951 0.396 -1.415
H 4.849 -1.031 -0.357
H -0.307 1.610 0.837
H -1.585 2.443 2.773

Bonds of each atom but hydrogen, with their lengths:
F1: C2 1.340
C2: F1 1.340, F3 1.335, F4 1.340, C5 1.498
F3: C2 1.335
F4: C2 1.340
C5: C2 1.498, C6 1.394, C18 1.388
C6: C5 1.394, C7 1.383, H19 1.082
C7: C6 1.383, C8 1.401, H20 1.082
C8: C7 1.401, C9 1.468, C17 1.397
C9: C8 1.468, C10 1.346, H21 1.084
C10: C9 1.346, C11 1.466, H22 1.083
C11: C10 1.466, N12 1.279, H23 1.087
N12: C11 1.279, C13 1.446
C13: N12 1.446, C14 1.549, C16 1.539, H24 1.094
C14: C13 1.549, C15 1.544, H25 1.088, H26 1.090
C15: C14 1.544, C16 1.545, H27 1.088, H28 1.086
C16: C13 1.539, C15 1.545, H29 1.087, H30 1.088
C17: C8 1.397, C18 1.390, H31 1.080
C18: C5 1.388, C17 1.390, H32 1.080

Double bonds: C9=C10, C11=N12
Aromatic bonds: C5:C6, C5:C18, C6:C7, C7:C8, C8:C17, C17:C18

SMILES: FC(F)(F)c1ccc(/C=C\C=N/C2CCC2)cc1


32
C12H15NO4
C 0.134 3.767 1.847
O 0.926 2.605 1.997
C 1.019 1.783 0.919
C 0.361 1.989 -0.288
C 0.522 1.068 -1.324
C 1.335 -0.048 -1.181
C 1.516 -1.032 -2.307
C 1.128 -2.448 -1.949
O 1.769 -3.418 -2.206
O -0.012 -2.608 -1.164
C -1.144 -1.881 -1.417
O -1.342 -1.322 -2.460
C -2.068 -1.926 -0.239
C -1.443 -1.281 0.995
N -2.403 -1.335 2.094
C 1.994 -0.236 0.039
C 1.839 0.662 1.079
H -0.907 3.511 1.636
H 0.518 4.404 1.050
H 0.191 4.294 2.793
H -0.277 2.846 -0.439
H -0.010 1.221 -2.253
H 0.917 -0.734 -3.166
H 2.557 -1.090 -2.621
H -2.304 -2.966 -0.012
H -2.984 -1.412 -0.523
H -0.561 -1.848 1.286
H -1.110 -0.267 0.746
H -3.176 -0.707 1.915
H -1.968 -1.018 2.950
H 2.635 -1.098 0.175
H 2.344 0.520 2.023

Bonds of each atom but hydrogen, with their lengths:
C1: O2 1.414, H18 1.093, H19 1.090, H20 1.084
O2: C1 1.414, C3 1.359
C3: O2 1.359, C4 1.390, C17 1.398
C4: C3 1.390, C5 1.396, H21 1.079
C5: C4 1.396, C6 1.388, H22 1.081
C6: C5 1.388, C7 1.506, C16 1.399
C7: C6 1.506, C8 1.511, H23 1.089, H24 1.089
C8: C7 1.511, O9 1.191, O10 1.393
O9: C8 1.191
O10: C8 1.393, C11 1.369
C11: O10 1.369, O12 1.200, C13 1.498
O12: C11 1.200
C13: C11 1.498, C14 1.526, H25 1.090, H26 1.088
C14: C13 1.526, N15 1.460, H27 1.088, H28 1.096
N15: C14 1.460, H29 1.012, H30 1.011
C16: C6 1.399, C17 1.383, H31 1.083
C17: C3 1.398, C16 1.383, H32 1.080

Double bonds: C8=O9, C11=O12
Aromatic bonds: C3:C4, C3:C17, C4:C5, C5:C6, C6:C16, C16:C17

SMILES: COc1ccc(CC(=O)OC(=O)CCN)cc1